**Calculated reaction thermochemistry (gas phase, 298.15 K, machine-learned potential, ±0.7 kcal/mol)**

reaction	type	heat of reaction (kcal/mol)
O=C1CC(C2CC2)CN1c1ccccc1 + nitric acid (O[N+](=O)[O-]) → O=C1CC(C2CC2)CN1c1cccc([N+](=O)[O-])c1 + water (O)	nitration of the aromatic ring with nitric acid	-31.2
O=C1CC(CO)CN1C(F)(F)F → C=C1CC(=O)N(C(F)(F)F)C1 + water (O)	loss of water	9.2
O=C1CC(CO)CN1C1CC1 → O=CC1CC(=O)N(C2CC2)C1 + hydrogen ([H][H])	loss of hydrogen from the alcohol	17.9
O=C1CC(CO)CN1Cc1ccccc1 + chlorine (ClCl) → O=C1CC(Cl)(CO)CN1Cc1ccccc1 + hydrogen chloride (Cl)	chlorination of a saturated carbon	-32.0
O=C1CC(CO)CN1Cl + chlorine (ClCl) → O=C1CC(C(O)Cl)CN1Cl + hydrogen chloride (Cl)	chlorination of a saturated carbon	-33.5
O=C1CC(CO)CN1F → C=C1CC(=O)N(F)C1 + water (O)	loss of water	9.1